Geometry and vibrations, calculated (isolated molecules, Å, at the energy minimum):

Cn1nnc(OC(F)(F)F)n1, C3H3F3N4O

14
C3H3F3N4O
H -2.8510 1.3514 -1.1273
C 1.9683 -0.9811 1.8794
H -2.1867 0.6001 -2.6025
F 2.5431 -0.6650 3.0225
N -0.9822 0.4696 -0.9554
O 1.0331 -0.0129 1.6441
N -0.4924 0.9202 0.1922
F 2.8906 -1.0196 0.9316
C 0.3232 -0.0735 0.4976
C -1.9605 1.2008 -1.7293
N -0.5105 -0.6973 -1.3286
N 0.3415 -1.0699 -0.3943
H -1.5434 2.1590 -2.0214
F 1.4269 -2.1817 1.9914

Vibrational wavenumbers, cm⁻¹: 20, 81, 100, 133, 181, 276, 345, 367, 443, 458, 552, 625, 689, 695, 742, 754, 815, 949, 1050, 1072, 1117, 1160, 1232, 1253, 1260, 1298, 1345, 1437, 1456, 1464, 1491, 1523, 1574, 3082, 3170, 3194
Zero-point energy: 53.5 kcal/mol
Entropy at 298.15 K (vibrations below 60 cm^-1 counted as 60): 403.9 J/(mol K)
Rotational constants (GHz): 3.501, 0.618, 0.580

Cn1nnc(SB(O)O)n1, C2H5BN4O2S

15
C2H5BN4O2S
C -0.5174 -0.0520 -0.1340
H -0.2723 -1.7448 3.3355
O -1.3232 2.4103 -3.2190
N -0.8874 -0.9364 0.7896
N 1.2755 -0.4686 0.9519
H 1.4187 -2.0438 2.8512
O 0.7043 2.0056 -2.0737
N 0.8002 0.2417 -0.0462
H 0.1041 -3.0628 2.2042
S -1.6532 0.5988 -1.2833
H 1.0877 1.4753 -1.3520
B -0.6050 1.7751 -2.2581
C 0.3832 -2.0666 2.5327
H -0.7743 3.0177 -3.7197
N 0.2591 -1.1494 1.4208

Vibrational wavenumbers, cm⁻¹: 40, 91, 101, 158, 170, 261, 304, 314, 402, 455, 477, 518, 602, 631, 686, 739, 748, 808, 1015, 1038, 1073, 1088, 1158, 1159, 1227, 1300, 1330, 1373, 1431, 1443, 1458, 1478, 1491, 1520, 3082, 3169, 3194, 3544, 3860
Zero-point energy: 64.2 kcal/mol
Entropy at 298.15 K (vibrations below 60 cm^-1 counted as 60): 408.2 J/(mol K)
Rotational constants (GHz): 3.627, 0.628, 0.537

Cn1nnc(S[C@H](c2occ(C(F)F)c2C#N)[Si](C)(C)C)n1, C12H15F2N5OSSi

37
C12H15F2N5OSSi
H -2.4769 -3.1829 0.6722
C 1.4619 1.6640 -0.8551
C 0.0778 1.3711 -0.9672
H 0.5056 -3.9299 1.1698
F -1.8860 3.9258 -2.8042
C 2.5193 2.7130 3.0120
C -2.0871 1.5127 -1.4655
C 0.6808 -3.8085 0.1008
H 2.1169 3.5576 2.4598
C -0.0848 -2.2039 -2.4149
N 1.4936 1.7047 3.1722
H 3.3473 2.2813 2.4599
H -0.7558 -1.4519 -2.8328
C -0.1141 -0.8931 0.3070
H -2.4669 -3.9327 -0.9220
H -0.1981 -3.1159 -3.0031
C -2.2480 -3.0110 -0.3804
H 0.5281 -4.7773 -0.3771
N -0.0242 0.5493 4.0675
Si -0.4654 -2.5336 -0.6219
C -0.6946 3.4243 -2.3931
H 0.9713 -0.8201 0.4078
N 1.0793 0.9427 2.1683
O -1.8955 0.3794 -0.7388
C -0.9155 2.1592 -1.6479
F 0.0521 3.1898 -3.5033
H -3.0940 1.7285 -1.7682
C 0.1307 0.2295 2.7643
S -0.8145 -1.0053 1.9776
N 0.8581 1.4947 4.3039
H -2.9165 -2.2331 -0.7488
H -0.1831 4.1896 -1.8110
H 0.9389 -1.8493 -2.5439
H 2.8275 3.0206 4.0046
H 1.7248 -3.5269 -0.0421
N 2.5841 1.9410 -0.7744
C -0.5771 0.2972 -0.4320

Vibrational wavenumbers, cm⁻¹: 1, 24, 30, 32, 39, 49, 56, 66, 92, 108, 111, 132, 143, 150, 158, 168, 170, 172, 182, 190, 211, 239, 251, 271, 302, 306, 338, 393, 423, 442, 498, 503, 546, 577, 617, 645, 650, 668, 680, 685, 702, 708, 716, 740, 741, 760, 786, 798, 813, 819, 851, 868, 874, 882, 993, 1039, 1065, 1078, 1089, 1106, 1116, 1154, 1156, 1195, 1222, 1260, 1274, 1293, 1294, 1300, 1304, 1322, 1368, 1380, 1397, 1420, 1448, 1456, 1458, 1458, 1460, 1467, 1468, 1470, 1476, 1490, 1516, 1605, 1653, 2284, 3027, 3030, 3030, 3065, 3078, 3099, 3111, 3111, 3112, 3114, 3120, 3123, 3164, 3194, 3301
Zero-point energy: 168.1 kcal/mol
Entropy at 298.15 K (vibrations below 60 cm^-1 counted as 60): 708.9 J/(mol K)
Rotational constants (GHz): 0.255, 0.212, 0.143